Conformers (calculated, gas phase, atoms numbered as in the SMILES, hydrogens last, ±0.004 eV):

**O=[N+]([O-])c1ccc(COCOC(F)(F)F)cc1**

conformer: shape | relative energy (eV)
1: O1-N2-C4-C5 -2°; C6-C7-C8-O9 -49°; C7-C8-O9-C10 -67°; C8-O9-C10-O11 -66°; O9-C10-O11-C12 -83° | 0.000
2: O1-N2-C4-C5 -179°; C6-C7-C8-O9 -136°; C7-C8-O9-C10 -174°; C8-O9-C10-O11 69°; O9-C10-O11-C12 64° | 0.003
3: O1-N2-C4-C5 1°; C6-C7-C8-O9 36°; C7-C8-O9-C10 -167°; C8-O9-C10-O11 -64°; O9-C10-O11-C12 -67° | 0.014
4: O1-N2-C4-C5 -179°; C6-C7-C8-O9 79°; C7-C8-O9-C10 -180°; C8-O9-C10-O11 -66°; O9-C10-O11-C12 -64° | 0.019
5: O1-N2-C4-C5 1°; C6-C7-C8-O9 -136°; C7-C8-O9-C10 86°; C8-O9-C10-O11 -68°; O9-C10-O11-C12 -89° | 0.031

**CO[C@H]1CCC[C@@H]1Oc1cnc(SC)nn1**

1: C1-O2-C3-C4 164°; C6-C7-O8-C9 166°; C7-O8-C9-C10 -180°; N11-C12-S13-C14 -179° | 0.000
2: C1-O2-C3-C4 166°; C6-C7-O8-C9 82°; C7-O8-C9-C10 -179°; N11-C12-S13-C14 -180° | 0.030
3: C1-O2-C3-C4 78°; C6-C7-O8-C9 80°; C7-O8-C9-C10 177°; N11-C12-S13-C14 180° | 0.047
4: C1-O2-C3-C4 165°; C6-C7-O8-C9 167°; C7-O8-C9-C10 -179°; N11-C12-S13-C14 2° | 0.053
5: C1-O2-C3-C4 168°; C6-C7-O8-C9 80°; C7-O8-C9-C10 -178°; N11-C12-S13-C14 1° | 0.081